**Conformers, calculated (gas phase, atoms numbered as in the SMILES, hydrogens last, ±0.1 kcal/mol)**

**C#C[C@@H]1C=C1C(N)=O**

conformer	shape	energy above the lowest (kcal/mol)
1	C4-C5-C6-N7 -160°; C5-C6-N7-H12 172°	0.00
2	C4-C5-C6-N7 -14°; C5-C6-N7-H12 -175°	1.78

**CCO[C@@H]1CCC[C@@H](C(=O)c2cc3c([nH]2)C[C@@H](NC)C3)C1**

conformer	shape	energy above the lowest (kcal/mol)
1	C1-C2-O3-C4 112°; C2-O3-C4-C5 -71°; C7-C8-C9-O10 25°; C8-C9-C11-C12 3°; C16-C17-N18-C19 -172°; O3 on C4 axial; C9 on C8 equatorial	0.00
2	C1-C2-O3-C4 -78°; C2-O3-C4-C5 -112°; C7-C8-C9-O10 -117°; C8-C9-C11-C12 0°; C16-C17-N18-C19 -78°; O3 on C4 axial; C9 on C8 equatorial	3.47
3	C1-C2-O3-C4 179°; C2-O3-C4-C5 -80°; C7-C8-C9-O10 92°; C8-C9-C11-C12 -3°; C16-C17-N18-C19 -171°	3.77
4	C1-C2-O3-C4 178°; C2-O3-C4-C5 -159°; C7-C8-C9-O10 96°; C8-C9-C11-C12 -3°; C16-C17-N18-C19 -60°	3.92
5	C1-C2-O3-C4 177°; C2-O3-C4-C5 -160°; C7-C8-C9-O10 101°; C8-C9-C11-C12 -5°; C16-C17-N18-C19 -172°	4.17

**CCO[C@@H]1CCC[C@@H](C(=O)c2cc3c([nH]2)C[C@H](NC)C3)C1**

conformer	shape	energy above the lowest (kcal/mol)
1	C1-C2-O3-C4 173°; C2-O3-C4-C5 -170°; C7-C8-C9-O10 37°; C8-C9-C11-C12 4°; C16-C17-N18-C19 -66°; O3 on C4 axial; C9 on C8 equatorial	0.00
2	C1-C2-O3-C4 -178°; C2-O3-C4-C5 -79°; C7-C8-C9-O10 103°; C8-C9-C11-C12 -6°; C16-C17-N18-C19 172°; O3 on C4 equatorial; C9 on C8 axial	0.62
3	C1-C2-O3-C4 57°; C2-O3-C4-C5 -178°; C7-C8-C9-O10 11°; C8-C9-C11-C12 6°; C16-C17-N18-C19 173°; O3 on C4 equatorial; C9 on C8 axial	2.17
4	C1-C2-O3-C4 -81°; C2-O3-C4-C5 -89°; C7-C8-C9-O10 102°; C8-C9-C11-C12 -3°; C16-C17-N18-C19 -55°; O3 on C4 equatorial; C9 on C8 axial	2.48
5	C1-C2-O3-C4 -180°; C2-O3-C4-C5 -80°; C7-C8-C9-O10 26°; C8-C9-C11-C12 4°; C16-C17-N18-C19 176°	4.72

**CCO[C@@H]1CCC[C@H](C(=O)c2cc3c([nH]2)C[C@@H](NC)C3)C1**

conformer	shape	energy above the lowest (kcal/mol)
1	C1-C2-O3-C4 -84°; C2-O3-C4-C5 -86°; C7-C8-C9-O10 -82°; C8-C9-C11-C12 1°; C16-C17-N18-C19 66°; O3 on C4 equatorial; C9 on C8 equatorial	0.00
2	C1-C2-O3-C4 -112°; C2-O3-C4-C5 -169°; C7-C8-C9-O10 116°; C8-C9-C11-C12 1°; C16-C17-N18-C19 -59°; O3 on C4 equatorial; C9 on C8 equatorial	0.85
3	C1-C2-O3-C4 -173°; C2-O3-C4-C5 -66°; C7-C8-C9-O10 -22°; C8-C9-C11-C12 -4°; C16-C17-N18-C19 -60°	3.24
4	C1-C2-O3-C4 174°; C2-O3-C4-C5 -163°; C7-C8-C9-O10 -25°; C8-C9-C11-C12 -5°; C16-C17-N18-C19 -171°	3.31
5	C1-C2-O3-C4 179°; C2-O3-C4-C5 -161°; C7-C8-C9-O10 -91°; C8-C9-C11-C12 1°; C16-C17-N18-C19 -173°	3.67

**CCO[C@@H]1CCC[C@H](C(=O)c2cc3c([nH]2)C[C@H](NC)C3)C1**

conformer	shape	energy above the lowest (kcal/mol)
1	C1-C2-O3-C4 110°; C2-O3-C4-C5 -69°; C7-C8-C9-O10 -30°; C8-C9-C11-C12 -4°; C16-C17-N18-C19 177°; O3 on C4 equatorial; C9 on C8 equatorial	0.00
2	C1-C2-O3-C4 -109°; C2-O3-C4-C5 59°; C7-C8-C9-O10 -30°; C8-C9-C11-C12 -3°; C16-C17-N18-C19 176°; O3 on C4 equatorial; C9 on C8 equatorial	1.53
3	C1-C2-O3-C4 175°; C2-O3-C4-C5 -164°; C7-C8-C9-O10 -98°; C8-C9-C11-C12 -177°; C16-C17-N18-C19 70°; O3 on C4 equatorial; C9 on C8 equatorial	2.97
4	C1-C2-O3-C4 174°; C2-O3-C4-C5 -174°; C7-C8-C9-O10 -97°; C8-C9-C11-C12 3°; C16-C17-N18-C19 176°	3.63
5	C1-C2-O3-C4 171°; C2-O3-C4-C5 54°; C7-C8-C9-O10 116°; C8-C9-C11-C12 -1°; C16-C17-N18-C19 -53°; O3 on C4 equatorial; C9 on C8 equatorial	3.79

**C=CCN(C#CC)C(=O)O**

conformer	shape	energy above the lowest (kcal/mol)
1	C1-C2-C3-N4 -118°; C2-C3-N4-C5 79°; C3-N4-C8-O9 -3°; N4-C8-O10-H19 179°	0.00
2	C1-C2-C3-N4 2°; C2-C3-N4-C5 79°; C3-N4-C8-O9 -3°; N4-C8-O10-H19 179°	0.04
3	C1-C2-C3-N4 116°; C2-C3-N4-C5 81°; C3-N4-C8-O9 -5°; N4-C8-O10-H19 179°	0.32
4	C1-C2-C3-N4 0°; C2-C3-N4-C5 84°; C3-N4-C8-O9 174°; N4-C8-O10-H19 -180°	1.34
5	C1-C2-C3-N4 116°; C2-C3-N4-C5 -84°; C3-N4-C8-O9 -175°; N4-C8-O10-H19 179°	1.65